Tautomers, computed (isolated molecules, 298.15 K, ±1.5 to 4 kJ/mol)

{"tautomer_a": "CC(=O)OCNC(=O)C(=N)CO", "tautomer_b": "CC(=O)OCNC(=O)C(N)C=O", "delta_h_a_to_b_kj_per_mol": -28, "delta_g_a_to_b_kj_per_mol": -28}
{"tautomer_a": "C=C(O)OCNC(=O)C(N)=CO", "tautomer_b": "CC(=O)OCNC(=O)C(N)C=O", "delta_h_a_to_b_kj_per_mol": -106, "delta_g_a_to_b_kj_per_mol": -112}
{"tautomer_a": "C=C(O)OCNC(=O)C(N)C=O", "tautomer_b": "CC(=O)OCNC(=O)C(N)C=O", "delta_h_a_to_b_kj_per_mol": -117, "delta_g_a_to_b_kj_per_mol": -118}
{"tautomer_a": "C=C(O)OCN=C(O)C(=N)CO", "tautomer_b": "CC(=O)OCNC(=O)C(N)C=O", "delta_h_a_to_b_kj_per_mol": -181, "delta_g_a_to_b_kj_per_mol": -183}
{"tautomer_a": "C=CCCC=NCC=C", "tautomer_b": "C=CCC=CNCC=C", "delta_h_a_to_b_kj_per_mol": 14, "delta_g_a_to_b_kj_per_mol": 14}
{"tautomer_a": "CN(C)C1=NCC(=O)C=C1", "tautomer_b": "CN(C)c1ccc(O)cn1", "delta_h_a_to_b_kj_per_mol": -59, "delta_g_a_to_b_kj_per_mol": -58}
{"tautomer_a": "C=C(O)NC1C=C1Cc1ccccc1", "tautomer_b": "CC(=O)NC1C=C1Cc1ccccc1", "delta_h_a_to_b_kj_per_mol": -106, "delta_g_a_to_b_kj_per_mol": -108}
{"tautomer_a": "CC(O)=NC1C=C1Cc1ccccc1", "tautomer_b": "CC(=O)NC1C=C1Cc1ccccc1", "delta_h_a_to_b_kj_per_mol": -55, "delta_g_a_to_b_kj_per_mol": -57}
{"tautomer_a": "COC(O)=C(N)C(=O)OCSC", "tautomer_b": "COC(=O)C(N)C(=O)OCSC", "delta_h_a_to_b_kj_per_mol": -47, "delta_g_a_to_b_kj_per_mol": -50}
{"tautomer_a": "COC(O)C(=N)C(=O)OCSC", "tautomer_b": "COC(=O)C(N)C(=O)OCSC", "delta_h_a_to_b_kj_per_mol": -85, "delta_g_a_to_b_kj_per_mol": -86}
{"tautomer_a": "COC(=O)C(=N)C(O)OCSC", "tautomer_b": "COC(=O)C(N)C(=O)OCSC", "delta_h_a_to_b_kj_per_mol": -81, "delta_g_a_to_b_kj_per_mol": -81}
{"tautomer_a": "COC(=O)C(N)=C(O)OCSC", "tautomer_b": "COC(=O)C(N)C(=O)OCSC", "delta_h_a_to_b_kj_per_mol": -49, "delta_g_a_to_b_kj_per_mol": -50}
{"tautomer_a": "C=C(O)C1C=C(C=C(O)O)C1", "tautomer_b": "CC(=O)C1C=C(CC(=O)O)C1", "delta_h_a_to_b_kj_per_mol": -125, "delta_g_a_to_b_kj_per_mol": -127}
{"tautomer_a": "CC(O)=C1C=C(CC(=O)O)C1", "tautomer_b": "CC(=O)C1C=C(CC(=O)O)C1", "delta_h_a_to_b_kj_per_mol": -39, "delta_g_a_to_b_kj_per_mol": -38}
{"tautomer_a": "CC(=O)C1=CC(CC(=O)O)C1", "tautomer_b": "CC(=O)C1C=C(CC(=O)O)C1", "delta_h_a_to_b_kj_per_mol": 9, "delta_g_a_to_b_kj_per_mol": 11}
{"tautomer_a": "CC(=O)C1=CC(C=C(O)O)C1", "tautomer_b": "CC(=O)C1C=C(CC(=O)O)C1", "delta_h_a_to_b_kj_per_mol": -99, "delta_g_a_to_b_kj_per_mol": -95}
{"tautomer_a": "COC(O)=C1CCN(C=O)C1", "tautomer_b": "COC(=O)C1CCN(C=O)C1", "delta_h_a_to_b_kj_per_mol": -116, "delta_g_a_to_b_kj_per_mol": -115}
{"tautomer_a": "CC=C1N=C(CO)N=CC1C(=O)c1cc([N+](=O)[O-])ncn1", "tautomer_b": "CCc1nc(CO)ncc1C(=O)c1cc([N+](=O)[O-])ncn1", "delta_h_a_to_b_kj_per_mol": -104, "delta_g_a_to_b_kj_per_mol": -104}
{"tautomer_a": "CC=c1nc(CO)ncc1=C(O)c1cc([N+](=O)[O-])ncn1", "tautomer_b": "CCc1nc(CO)ncc1C(=O)c1cc([N+](=O)[O-])ncn1", "delta_h_a_to_b_kj_per_mol": -97, "delta_g_a_to_b_kj_per_mol": -101}
{"tautomer_a": "CC=C1N=C(CO)NC=C1C(=O)c1cc([N+](=O)[O-])ncn1", "tautomer_b": "CCc1nc(CO)ncc1C(=O)c1cc([N+](=O)[O-])ncn1", "delta_h_a_to_b_kj_per_mol": -67, "delta_g_a_to_b_kj_per_mol": -65}
{"tautomer_a": "CC=C1NC(CO)=NC=C1C(=O)c1cc([N+](=O)[O-])ncn1", "tautomer_b": "CCc1nc(CO)ncc1C(=O)c1cc([N+](=O)[O-])ncn1", "delta_h_a_to_b_kj_per_mol": -68, "delta_g_a_to_b_kj_per_mol": -62}
{"tautomer_a": "O=CC=C(O)C(O)=C[N+](=O)[O-]", "tautomer_b": "O=CCC(=O)C(=O)C[N+](=O)[O-]", "delta_h_a_to_b_kj_per_mol": 28, "delta_g_a_to_b_kj_per_mol": 17}
{"tautomer_a": "O=CCC(=O)C(O)=C=[N+]([O-])O", "tautomer_b": "O=CCC(=O)C(=O)C[N+](=O)[O-]", "delta_h_a_to_b_kj_per_mol": -181, "delta_g_a_to_b_kj_per_mol": -183}
{"tautomer_a": "O=C(C=CO)C(O)=C=[N+]([O-])O", "tautomer_b": "O=CCC(=O)C(=O)C[N+](=O)[O-]", "delta_h_a_to_b_kj_per_mol": -165, "delta_g_a_to_b_kj_per_mol": -169}
{"tautomer_a": "O=C(C=CO)C(=O)C[N+](=O)[O-]", "tautomer_b": "O=CCC(=O)C(=O)C[N+](=O)[O-]", "delta_h_a_to_b_kj_per_mol": 20, "delta_g_a_to_b_kj_per_mol": 15}
{"tautomer_a": "CS(=O)CSC(O)=Cc1ccccc1", "tautomer_b": "CS(=O)CSC(=O)Cc1ccccc1", "delta_h_a_to_b_kj_per_mol": -35, "delta_g_a_to_b_kj_per_mol": -39}
{"tautomer_a": "C=CC(=CO)C(F)F", "tautomer_b": "C=CC(C=O)C(F)F", "delta_h_a_to_b_kj_per_mol": -9, "delta_g_a_to_b_kj_per_mol": -12}
{"tautomer_a": "CC#CC(O)=CC(=O)c1cccs1", "tautomer_b": "CC#CC(=O)CC(=O)c1cccs1", "delta_h_a_to_b_kj_per_mol": 16, "delta_g_a_to_b_kj_per_mol": 13}
{"tautomer_a": "CC#CC(=O)C=C(O)c1cccs1", "tautomer_b": "CC#CC(=O)CC(=O)c1cccs1", "delta_h_a_to_b_kj_per_mol": 12, "delta_g_a_to_b_kj_per_mol": 9}